## Bond lengths and angles (computed, isolated molecules, atoms numbered as in the SMILES, hydrogens last)

### C[C@H]1NC(=O)[C@@H]1F

bond,length (Å)
C1-C2,1.509
C2-N3,1.471
N3-C4,1.368
C4=O5,1.199
C4-C6,1.545
C6-F7,1.366
C6-C2,1.546

angle,value (degrees)
C1-C2-N3,115.6
C1-C2-C6,117.6
N3-C2-C6,86.5
C2-N3-C4,96.3
N3-C4-O5,133.8
N3-C4-C6,90.2
O5-C4-C6,136.0
C4-C6-F7,115.3
C4-C6-C2,86.4
F7-C6-C2,115.7

### C[C@H]1NC(=O)[C@H]1S(C)(=O)=O

bond,length (Å)
C1-C2,1.511
C2-N3,1.472
N3-C4,1.358
C4=O5,1.202
C4-C6,1.544
C6-S7,1.777
S7-C8,1.762
S7=O9,1.434
S7=O10,1.433
C6-C2,1.558

angle,value (degrees)
C1-C2-N3,115.8
C1-C2-C6,120.7
N3-C2-C6,86.3
C2-N3-C4,96.7
N3-C4-O5,134.4
N3-C4-C6,91.0
O5-C4-C6,134.6
C4-C6-S7,114.2
C4-C6-C2,86.0
S7-C6-C2,118.1
C6-S7-C8,101.1
C6-S7-O9,107.9
C6-S7-O10,108.6
C8-S7-O9,109.5